Tautomeric equilibria (calculated, gas phase, 298.15 K, ±0.3 kcal/mol)

tautomer A: tautomer B; ΔH (A to B) (kcal/mol); ΔG (A to B) (kcal/mol)
N#Cc1cnn[nH]1: N#Cc1cn[nH]n1; -4.5; -4.4
N#Cc1cnn[nH]1: N#Cc1c[nH]nn1; -1.4; -1.3
CC(=O)NCC(C)C: C=C(O)NCC(C)C; 24.9; 25.9
CC(=O)NCC(C)C: CC(O)=NCC(C)C; 13.0; 13.4
O=C(C=C(O)Br)CS: OC(Br)=CC(O)=CS; 11.8; 11.9
O=C(C=C(O)Br)CS: O=C(Br)CC(O)C=S; 6.3; 5.9
O=C(C=C(O)Br)CS: OC(Br)=CC(O)C=S; 22.7; 23.0
O=C(C=C(O)Br)CS: O=C(Br)C=C(O)CS; -7.0; -7.1
CSCC(=O)OCN: CSC=C(O)OCN; 19.6; 20.1
C#CC=C[N+](=O)[O-]: C#CC=C=[N+]([O-])O; 39.6; 38.8
C=CCC(=O)CCl: C=CCC(O)=CCl; 5.9; 6.4
C=CCC(=O)CCl: CC=CC(O)=CCl; 0.5; 1.1
C=CCC(=O)CCl: CC=CC(=O)CCl; -4.4; -4.6
C=CCC(=O)CCl: C=CC=C(O)CCl; 3.4; 4.0